Electron affinities of radicals, calculated (isolated molecules, 298.15 K, ±3 kJ/mol):

| radical | anion | electron affinity (kJ/mol) |
| --- | --- | --- |
| CC(=O)[CH]C(c1ccccc1)C1CCC1 | CC(=O)[CH-]C(c1ccccc1)C1CCC1 | 187 |
| [CH2]C(=O)CC(c1ccccc1)C1CCC1 | [CH2-]C(=O)CC(c1ccccc1)C1CCC1 | 196 |